Calculated conformers (isolated molecules, atoms numbered as in the SMILES, hydrogens last, ±0.1 kcal/mol)

C[P@@](C/N=C\C1CNCNC1)c1cccc2ncnnc12

conformer: shape | ΔE (kcal/mol)
1: C1-P2-C3-N4 58°; P2-C3-N4-C5 118°; N4-C5-C6-C7 -140°; C1-P2-C12-C13 13°; C5 on C6 axial | 0.00
2: C1-P2-C3-N4 -59°; P2-C3-N4-C5 114°; N4-C5-C6-C7 -158°; C1-P2-C12-C13 130°; C5 on C6 axial | 3.09
3: C1-P2-C3-N4 164°; P2-C3-N4-C5 -159°; N4-C5-C6-C7 -155°; C1-P2-C12-C13 130°; C5 on C6 axial | 3.87
4: C1-P2-C3-N4 47°; P2-C3-N4-C5 106°; N4-C5-C6-C7 109°; C1-P2-C12-C13 8° | 4.21
5: C1-P2-C3-N4 47°; P2-C3-N4-C5 109°; N4-C5-C6-C7 113°; C1-P2-C12-C13 9° | 5.35

C[P@@](C/N=C\c1cnccn1)N(B(O)O)C(=O)C#Cc1nn[nH]n1

1: C1-P2-C3-N4 58°; P2-C3-N4-C5 99°; N4-C5-C6-C7 60°; C1-P2-N12-B13 -14°; P2-N12-B13-O14 166°; hydrogen bond O14-H···O17 1.77 Å | 0.00
2: C1-P2-C3-N4 -106°; P2-C3-N4-C5 -86°; N4-C5-C6-C7 -161°; C1-P2-N12-B13 135°; P2-N12-B13-O14 -14° | 3.24
3: C1-P2-C3-N4 -106°; P2-C3-N4-C5 -86°; N4-C5-C6-C7 -161°; C1-P2-N12-B13 134°; P2-N12-B13-O14 166° | 3.58
4: C1-P2-C3-N4 164°; P2-C3-N4-C5 -126°; N4-C5-C6-C7 150°; C1-P2-N12-B13 121°; P2-N12-B13-O14 8° | 3.64
5: C1-P2-C3-N4 -73°; P2-C3-N4-C5 -159°; N4-C5-C6-C7 170°; C1-P2-N12-B13 120°; P2-N12-B13-O14 -171° | 6.72

C[P@@](C/N=N/c1ccccc1)[C@H]1C[C@H](F)[C@H](N)[C@H](S(N)(=O)=O)NO1

1: C1-P2-C3-N4 171°; P2-C3-N4-N5 -109°; N4-N5-C6-C7 -4°; C1-P2-C12-C13 -49°; C14-C16-N17-H40 60°; hydrogen bond N20-H···N17 2.14 Å | 0.00
2: C1-P2-C3-N4 69°; P2-C3-N4-N5 -98°; N4-N5-C6-C7 -19°; C1-P2-C12-C13 73°; C14-C16-N17-H40 -174°; hydrogen bond N17-H···O22 2.19 Å | 1.61
3: C1-P2-C3-N4 -66°; P2-C3-N4-N5 111°; N4-N5-C6-C7 -174°; C1-P2-C12-C13 -25°; C14-C16-N17-H40 64°; hydrogen bond N17-H···O21 2.28 Å | 2.38
4: C1-P2-C3-N4 -171°; P2-C3-N4-N5 -117°; N4-N5-C6-C7 -12°; C1-P2-C12-C13 -173°; C14-C16-N17-H40 46°; hydrogen bond N20-H···N17 2.14 Å | 2.72
5: C1-P2-C3-N4 -77°; P2-C3-N4-N5 109°; N4-N5-C6-C7 3°; C1-P2-C12-C13 65°; C14-C16-N17-H40 -88°; hydrogen bond N17-H···O21 2.12 Å; hydrogen bond N20-H···O24 2.20 Å | 2.87

C[P@@](CNC(=O)[C@@H]1CCCNc2nonc21)c1cc[nH]n1

1: C1-P2-C3-N4 51°; P2-C3-N4-C5 -99°; C3-N4-C5-O6 -6°; N4-C5-C7-C8 105°; C1-P2-C17-C18 53°; hydrogen bond N4-H···N15 2.03 Å | 0.00
2: C1-P2-C3-N4 49°; P2-C3-N4-C5 -98°; C3-N4-C5-O6 -8°; N4-C5-C7-C8 86°; C1-P2-C17-C18 66°; hydrogen bond N4-H···N21 2.18 Å; hydrogen bond N4-H···N15 2.28 Å | 0.02
3: C1-P2-C3-N4 53°; P2-C3-N4-C5 173°; C3-N4-C5-O6 12°; N4-C5-C7-C8 -165°; C1-P2-C17-C18 152°; hydrogen bond N4-H···N21 2.09 Å | 0.46
4: C1-P2-C3-N4 52°; P2-C3-N4-C5 -100°; C3-N4-C5-O6 -9°; N4-C5-C7-C8 78°; C1-P2-C17-C18 71°; hydrogen bond N4-H···N21 2.09 Å | 0.93
5: C1-P2-C3-N4 48°; P2-C3-N4-C5 -111°; C3-N4-C5-O6 -7°; N4-C5-C7-C8 -84°; C1-P2-C17-C18 124°; hydrogen bond N4-H···N21 2.14 Å | 1.06

C[P@@](CNC(=O)[C@H]1CCCNc2nonc21)c1cc[nH]n1

1: C1-P2-C3-N4 52°; P2-C3-N4-C5 -111°; C3-N4-C5-O6 -7°; N4-C5-C7-C8 -156°; C1-P2-C17-C18 115°; hydrogen bond N4-H···N21 2.01 Å | 0.00
2: C1-P2-C3-N4 51°; P2-C3-N4-C5 -112°; C3-N4-C5-O6 -7°; N4-C5-C7-C8 -156°; C1-P2-C17-C18 125°; hydrogen bond N4-H···N21 2.04 Å | 0.00
3: C1-P2-C3-N4 51°; P2-C3-N4-C5 -93°; C3-N4-C5-O6 0°; N4-C5-C7-C8 -88°; C1-P2-C17-C18 53° | 5.78
4: C1-P2-C3-N4 52°; P2-C3-N4-C5 -105°; C3-N4-C5-O6 -3°; N4-C5-C7-C8 141°; C1-P2-C17-C18 80°; hydrogen bond N4-H···N21 2.13 Å | 6.20
5: C1-P2-C3-N4 44°; P2-C3-N4-C5 -99°; C3-N4-C5-O6 -9°; N4-C5-C7-C8 108°; C1-P2-C17-C18 105°; hydrogen bond N4-H···N21 2.12 Å | 6.29